Calculated positions (Å) and forces (eV/Å, ±0.009), distorted molecules. Atoms in the order of the SMILES, hydrogens last

CS(=O)(=O)[C@@H]1CC[C@@H](Cl)C1

Energy above the relaxed shape: 0.165 eV

C1: at (-2.056, 1.844, -0.756); force (-0.565, -1.870, -1.531)
S2: at (-1.142, 1.216, 0.621); force (-0.046, -0.088, -0.056)
O3: at (-0.707, 2.335, 1.406); force (-0.001, 0.014, -0.013)
O4: at (-1.920, 0.177, 1.237); force (0.017, 0.010, 0.014)
C5: at (0.292, 0.467, -0.118); force (-0.007, -0.009, 0.006)
C6: at (-0.050, -0.808, -0.923); force (0.028, 0.009, 0.017)
C7: at (0.567, -1.954, -0.118); force (0.000, -0.037, 0.001)
C8: at (1.771, -1.320, 0.554); force (0.001, 0.015, -0.008)
Cl9: at (3.089, -1.081, -0.650); force (0.005, 0.000, 0.000)
C10: at (1.245, 0.030, 1.016); force (-0.012, -0.005, -0.017)
H11: at (-2.958, 2.279, -0.334); force (-0.041, -0.051, -0.048)
H12: at (-2.336, 0.950, -1.498); force (0.633, 2.050, 1.689)
H13: at (-1.464, 2.606, -1.255); force (-0.011, -0.053, -0.060)
H14: at (0.746, 1.239, -0.738); force (0.001, 0.000, -0.004)
H15: at (-1.121, -0.944, -1.048); force (-0.017, -0.004, -0.001)
H16: at (0.405, -0.744, -1.909); force (0.007, 0.000, -0.008)
H17: at (0.824, -2.820, -0.724); force (-0.002, 0.018, 0.010)
H18: at (-0.124, -2.267, 0.668); force (0.006, 0.003, -0.011)
H19: at (2.205, -1.913, 1.352); force (-0.001, -0.007, 0.010)
H20: at (0.681, -0.129, 1.937); force (0.000, 0.004, 0.008)
H21: at (2.025, 0.757, 1.212); force (0.007, 0.003, 0.003)

O=C(Cc1ccco1)CC(O)O

Energy above the relaxed shape: 3.234 eV

O1: at (-2.380, -0.276, 0.910); force (4.736, 0.685, -1.239)
C2: at (-1.122, -0.158, 0.555); force (-5.400, -1.665, 1.229)
C3: at (-0.333, -1.452, 0.369); force (2.451, 1.888, 0.031)
C4: at (0.555, -1.290, -0.891); force (-11.881, -0.936, 5.015)
C5: at (1.722, -1.274, -1.083); force (17.222, -0.538, -3.071)
C6: at (2.010, -1.196, -2.610); force (-10.405, 0.610, 5.663)
C7: at (0.692, -1.060, -3.091); force (4.442, -0.956, 4.159)
O8: at (-0.105, -1.158, -1.985); force (-4.664, 0.653, -4.408)
C9: at (-0.544, 1.213, 0.395); force (-1.364, 0.103, 0.351)
C10: at (-0.629, 1.935, 1.777); force (-1.484, 2.436, -3.868)
O11: at (0.036, 1.131, 2.567); force (1.621, -0.729, 5.943)
O12: at (-1.938, 2.202, 2.181); force (-0.799, -1.259, -0.149)
H13: at (-0.918, -2.362, 0.408); force (-0.292, 0.193, -0.211)
H14: at (0.403, -1.446, 1.230); force (-0.773, -0.159, -0.746)
H15: at (2.589, -1.414, -0.370); force (-1.434, 0.272, -0.801)
H16: at (2.821, -1.197, -3.066); force (7.105, 0.022, -3.871)
H17: at (0.321, -1.024, -4.042); force (-1.351, 0.197, -1.827)
H18: at (0.442, 1.192, 0.035); force (1.477, -0.140, -0.132)
H19: at (-1.110, 1.753, -0.360); force (-0.334, 0.034, 0.124)
H20: at (-0.183, 2.948, 1.612); force (-0.091, -0.608, 0.486)
H21: at (-0.057, 1.500, 3.540); force (0.348, -1.211, -2.885)
H22: at (-2.485, 1.383, 1.983); force (0.871, 1.107, 0.208)